Computed reaction energies (gas phase, 298.15 K, machine-learned potential, ±0.7 kcal/mol):

reaction: ΔH (kcal/mol) | Gibbs energy of reaction (kcal/mol) | log10 K
C=CC1CCCC(C(F)(F)F)N1 + O ⇌ OCCC1CCCC(C(F)(F)F)N1: -8.9 | 2.5 | -1.8
C=CC1CCCC(C(F)(F)F)N1 + BrBr ⇌ FC(F)(F)C1CCCC(C(Br)CBr)N1: -29.0 | -16.9 | 12.4
C=CC1CCCC(C(F)(F)F)N1 + Cl ⇌ CC(Cl)C1CCCC(C(F)(F)F)N1: -17.8 | -6.7 | 4.9
C=CC1CCCC(C(F)(F)F)N1 + C ⇌ C=CC1CCCC(C)N1 + FC(F)F: 7.5 | 5.7 | -4.2
C=CC1CCCC(C(F)(F)F)N1 + C ⇌ C=C + CC1CCCC(C(F)(F)F)N1: 4.3 | 3.6 | -2.7
C=CC1CCCC(C(F)(F)F)N1 + ClCl ⇌ C=CC1CCCC(Cl)(C(F)(F)F)N1 + Cl: -32.4 | -31.4 | 23.0
C=CC1CCCC(C(F)(F)F)N1 + ClCl ⇌ C=CC1NC(C(F)(F)F)CCC1Cl + Cl: -30.5 | -30.0 | 22.0
C=CC1CCCC(C(F)(F)F)N1 + [H][H] ⇌ CCC1CCCC(C(F)(F)F)N1: -30.5 | -21.7 | 15.9
C=CC1CCCC(C=O)N1 + [H][H] ⇌ C=CC1CCCC(CO)N1: -19.3 | -10.2 | 7.5
C=CC1CCCC(C=O)N1 + C ⇌ C=C + CC1CCCC(C=O)N1: 4.3 | 3.6 | -2.7
C=CC1CCCC(C=O)N1 + BrBr ⇌ O=CC1CCCC(C(Br)CBr)N1: -29.9 | -18.1 | 13.3
C=CC1CCCC(C=O)N1 + Br ⇌ CC(Br)C1CCCC(C=O)N1: -19.6 | -8.4 | 6.2
C=CC1CCCC(C=O)N1 + C#N ⇌ C=CC1CCCC(C(O)C#N)N1: -15.0 | -3.9 | 2.8
C=CC1CCCC(C=O)N1 + Br ⇌ O=CC1CCCC(CCBr)N1: -17.6 | -6.4 | 4.7
C=CC1CCCC(C=O)N1 + NO ⇌ C=CC1CCCC(C=NO)N1 + O: -12.5 | -11.0 | 8.1
C=CC1CCCC(C=O)N1 + ClCl ⇌ C=CC1NC(C=O)CCC1Cl + Cl: -30.8 | -29.9 | 21.9
C=CC1CCCC(F)N1 + O ⇌ OCCC1CCCC(F)N1: -5.1 | 6.2 | -4.5
C=CC1CCCC(F)N1 + C ⇌ C=C + CC1CCCC(F)N1: 4.5 | 3.8 | -2.8
C=CC1CCCC(F)N1 + Cl ⇌ CC(Cl)C1CCCC(F)N1: -17.5 | -6.5 | 4.8
C=CC1CCCC(F)N1 + O ⇌ CC(O)C1CCCC(F)N1: -12.9 | -1.3 | 0.9
C=CC1CCCC(F)N1 + C=CC=C ⇌ FC1CCCC(C2CC=CCC2)N1: -37.1 | -21.9 | 16.1
C=CC1CCCC(F)N1 + ClCl ⇌ C=CC1CCCC(F)(Cl)N1 + Cl: -32.5 | -31.7 | 23.2
C=CC1CCCC(F)N1 + ClCl ⇌ C=CC1CCC(Cl)C(F)N1 + Cl: -29.1 | -28.4 | 20.8
C=CC1CCCC(F)N1 + [H][H] ⇌ CCC1CCCC(F)N1: -30.3 | -21.5 | 15.7
C=CC1CCCC(N(C)C)N1 + ClCl ⇌ C=CC1CCCC(N(C)CCl)N1 + Cl: -32.1 | -31.1 | 22.8
C=CC1CCCC(N(C)C)N1 + Cl ⇌ CC(Cl)C1CCCC(N(C)C)N1: -17.9 | -6.9 | 5.1
C=CC1CCCC(N(C)C)N1 + Br ⇌ CN(C)C1CCCC(CCBr)N1: -16.0 | -5.6 | 4.1
C=CC1CCCC(N(C)C)N1 + C=CC=C ⇌ CN(C)C1CCCC(C2CC=CCC2)N1: -38.5 | -23.4 | 17.2
C=CC1CCCC(N(C)C)N1 + ClCl ⇌ C=CC1NC(N(C)C)CCC1Cl + Cl: -29.5 | -28.6 | 21.0
C=CC1CCCC(N(C)C)N1 + O ⇌ CC(O)C1CCCC(N(C)C)N1: -13.5 | -1.9 | 1.4
C=CC1CCCC(N(C)C)N1 + [H][H] ⇌ CCC1CCCC(N(C)C)N1: -30.1 | -21.3 | 15.6
C=CC1CCCC(N(C)C)N1 + C ⇌ C=C + CC1CCCC(N(C)C)N1: 4.5 | 3.8 | -2.8
C=CC1CCCC(OC(C)=O)N1 + Br ⇌ CC(=O)OC1CCCC(CCBr)N1: -14.5 | -3.2 | 2.4
C=CC1CCCC(OC(C)=O)N1 + C ⇌ C=C + CC(=O)OC1CCCC(C)N1: 2.9 | 2.3 | -1.7
C=CC1CCCC(OC(C)=O)N1 + C ⇌ C=CC1CCCC(OC=O)N1 + CC: 12.9 | 12.7 | -9.3
C=CC1CCCC(OC(C)=O)N1 + Cl ⇌ CC(=O)OC1CCCC(CCCl)N1: -16.0 | -5.1 | 3.8
C=CC1CCCC(OC(C)=O)N1 + O ⇌ CC(=O)OC1CCCC(CCO)N1: -7.3 | 4.5 | -3.3
C=CC1CCCC(OC(C)=O)N1 + ClCl ⇌ C=CC1CCC(Cl)C(OC(C)=O)N1 + Cl: -28.5 | -27.6 | 20.2
C=CC1CCCC(OC(C)=O)N1 + BrBr ⇌ CC(=O)OC1CCCC(C(Br)CBr)N1: -27.7 | -15.6 | 11.4
C=CC1CCCC(OC(C)=O)N1 + C=CC=C ⇌ CC(=O)OC1CCCC(C2CC=CCC2)N1: -40.0 | -24.7 | 18.1
C=CC1CCCC(OC)N1 + Cl ⇌ COC1CCCC(C(C)Cl)N1: -16.8 | -5.9 | 4.4
C=CC1CCCC(OC)N1 + Cl ⇌ COC1CCCC(CCCl)N1: -14.4 | -3.7 | 2.7
C=CC1CCCC(OC)N1 + O ⇌ COC1CCCC(CCO)N1: -7.9 | 3.3 | -2.4
C=CC1CCCC(OC)N1 + Br ⇌ COC1CCCC(C(C)Br)N1: -20.7 | -9.5 | 7.0
C=CC1CCCC(OC)N1 + ClCl ⇌ C=CC1CCC(Cl)C(OC)N1 + Cl: -28.7 | -28.2 | 20.7
C=CC1CCCC(OC)N1 + C ⇌ C=C + COC1CCCC(C)N1: 4.7 | 4.0 | -2.9
C=CC1CCCC(OC)N1 + C=CC=C ⇌ COC1CCCC(C2CC=CCC2)N1: -37.5 | -22.7 | 16.6
C=CC1CCCC(S)N1 + O ⇌ CC(O)C1CCCC(S)N1: -13.2 | -1.5 | 1.1
C=CC1CCCC(S)N1 + Br ⇌ CC(Br)C1CCCC(S)N1: -20.0 | -8.9 | 6.5
C=CC1CCCC(S)N1 + C=CC=C ⇌ SC1CCCC(C2CC=CCC2)N1: -38.8 | -23.7 | 17.4
C=CC1CCCC(S)N1 + BrBr ⇌ SC1CCCC(C(Br)CBr)N1: -28.8 | -16.9 | 12.4
C=CC1CCCC(S)N1 + Cl ⇌ SC1CCCC(CCCl)N1: -13.6 | -3.0 | 2.2
C=CC1CCCC(S)N1 + ClCl ⇌ C=CC1(Cl)CCCC(S)N1 + Cl: -36.1 | -35.1 | 25.7
C=CC1CCCC(S)N1 + C ⇌ C=C + CC1CCCC(S)N1: 4.4 | 3.7 | -2.7
C=CC1CCCC(S)N1 + O ⇌ OCCC1CCCC(S)N1: -8.9 | 2.6 | -1.9
C=CC1CCCC(c2ccccc2)N1 + Cl ⇌ CC(Cl)C1CCCC(c2ccccc2)N1: -18.3 | -7.1 | 5.2
C=CC1CCCC(c2ccccc2)N1 + Cl ⇌ ClCCC1CCCC(c2ccccc2)N1: -14.7 | -3.6 | 2.7
C=CC1CCCC(c2ccccc2)N1 + ClCl ⇌ C=CC1CCCC(c2ccc(Cl)cc2)N1 + Cl: -29.6 | -29.0 | 21.3
C=CC1CCCC(c2ccccc2)N1 + O[N+](=O)[O-] ⇌ C=CC1CCCC(c2cccc([N+](=O)[O-])c2)N1 + O: -28.7 | -26.6 | 19.5
C=CC1CCCC(c2ccccc2)N1 + C=CC=C ⇌ C1=CCC(C2CCCC(c3ccccc3)N2)CC1: -39.0 | -23.6 | 17.3
C=CC1CCCC(c2ccccc2)N1 + O[N+](=O)[O-] ⇌ C=CC1CCCC(c2ccc([N+](=O)[O-])cc2)N1 + O: -30.8 | -29.1 | 21.3
C=CC1CCCC(c2ccccc2)N1 + ClCl ⇌ C=CC1CCCC(c2cccc(Cl)c2)N1 + Cl: -29.8 | -29.1 | 21.3
C=CC1CCCC(c2ccccc2)N1 + C ⇌ C=C + CC1CCCC(c2ccccc2)N1: 4.5 | 3.8 | -2.8
CC(=O)C1CCCC(C#N)N1 + ClCl ⇌ CC(=O)C1CCC(Cl)C(C#N)N1 + Cl: -31.0 | -30.1 | 22.1
CC(=O)C1CCCC(C#N)N1 + C#N ⇌ CC(O)(C#N)C1CCCC(C#N)N1: -12.9 | -0.9 | 0.6
CC(=O)C1CCCC(C#N)N1 + [H][H] ⇌ CC(O)C1CCCC(C#N)N1: -17.0 | -7.8 | 5.7
CC(=O)C1CCCC(C#N)N1 + C ⇌ CC1CCCC(C#N)N1 + CC=O: 6.0 | 4.2 | -3.1
CC(=O)C1CCCC(C#N)N1 + C ⇌ CC + N#CC1CCCC(C=O)N1: 8.4 | 7.9 | -5.8
CC(=O)C1CCCC(C#N)N1 + CO ⇌ COC(C)(O)C1CCCC(C#N)N1: -12.3 | 1.6 | -1.2
CC(=O)C1CCCC(C#N)N1 + NO ⇌ CC(=NO)C1CCCC(C#N)N1 + O: -12.4 | -10.8 | 7.9
CC(=O)C1CCCC(C#N)N1 + ClCl ⇌ CC(=O)C1(Cl)CCCC(C#N)N1 + Cl: -35.3 | -34.3 | 25.1
CC(=O)C1CCCC(C(C)(C)C)N1 + C ⇌ CC + CC(C)(C)C1CCCC(C=O)N1: 9.7 | 8.9 | -6.5
CC(=O)C1CCCC(C(C)(C)C)N1 + [H][H] ⇌ CC(O)C1CCCC(C(C)(C)C)N1: -15.5 | -6.3 | 4.6
CC(=O)C1CCCC(C(C)(C)C)N1 + NO ⇌ CC(=NO)C1CCCC(C(C)(C)C)N1 + O: -9.8 | -7.8 | 5.7
CC(=O)C1CCCC(C(C)(C)C)N1 + CO ⇌ COC(C)(O)C1CCCC(C(C)(C)C)N1: -8.5 | 5.3 | -3.9
CC(=O)C1CCCC(C(C)(C)C)N1 + C#N ⇌ CC(C)(C)C1CCCC(C(C)(O)C#N)N1: -11.3 | 0.8 | -0.6
CC(=O)C1CCCC(C(C)(C)C)N1 + ClCl ⇌ CC(C)(C)C1CCCC(C(=O)CCl)N1 + Cl: -24.2 | -23.6 | 17.3
CC(=O)C1CCCC(C(C)(C)C)N1 + CN ⇌ CN=C(C)C1CCCC(C(C)(C)C)N1 + O: 0.1 | 1.1 | -0.8
CC(=O)C1CCCC(C(C)(C)C)N1 + O ⇌ CC(C)(C)C1CCCC(C(C)(O)O)N1: -6.4 | 5.5 | -4.1
CC(=O)C1CCCC(C2CC2)N1 + CN ⇌ CN=C(C)C1CCCC(C2CC2)N1 + O: -0.6 | 0.4 | -0.3
CC(=O)C1CCCC(C2CC2)N1 + C#N ⇌ CC(O)(C#N)C1CCCC(C2CC2)N1: -13.9 | -2.1 | 1.5
CC(=O)C1CCCC(C2CC2)N1 + O ⇌ CC(O)(O)C1CCCC(C2CC2)N1: -7.8 | 4.6 | -3.4
CC(=O)C1CCCC(C2CC2)N1 + [H][H] ⇌ CC(O)C1CCCC(C2CC2)N1: -15.2 | -6.1 | 4.5
CC(=O)C1CCCC(C2CC2)N1 + ClCl ⇌ O=C(CCl)C1CCCC(C2CC2)N1 + Cl: -22.9 | -22.2 | 16.3
CC(=O)C1CCCC(C2CC2)N1 + NO ⇌ CC(=NO)C1CCCC(C2CC2)N1 + O: -9.5 | -7.8 | 5.7
CC(=O)C1CCCC(C2CC2)N1 + [H][H] ⇌ CCCC1CCCC(C(C)=O)N1: -34.7 | -26.3 | 19.3
CC(=O)C1CCCC(C2CC2)N1 + [H][H] ⇌ CC(=O)C1CCCC(C(C)C)N1: -36.0 | -27.9 | 20.5
CC(=O)C1CCCC(CO)N1 + CO ⇌ COC(C)(O)C1CCCC(CO)N1: -12.1 | 1.8 | -1.3
CC(=O)C1CCCC(CO)N1 + ClCl ⇌ CC(=O)C1CCCC(Cl)(CO)N1 + Cl: -35.6 | -35.0 | 25.6
CC(=O)C1CCCC(CO)N1 + C ⇌ CC(=O)C1CCCC(C)N1 + CO: 6.5 | 4.6 | -3.3
CC(=O)C1CCCC(CO)N1 + CN ⇌ CN=C(C)C1CCCC(CO)N1 + O: -0.1 | 0.9 | -0.6
CC(=O)C1CCCC(CO)N1 ⇌ C=C1CCCC(C(C)=O)N1 + O: 5.3 | -6.0 | 4.4
CC(=O)C1CCCC(CO)N1 + [H][H] ⇌ CC(O)C1CCCC(CO)N1: -16.1 | -6.7 | 4.9
CC(=O)C1CCCC(CO)N1 + ClCl ⇌ CC(=O)C1(Cl)CCCC(CO)N1 + Cl: -35.9 | -35.2 | 25.8
CC(=O)C1CCCC(CO)N1 + NO ⇌ CC(=NO)C1CCCC(CO)N1 + O: -9.4 | -7.6 | 5.6